Geometry, computed (isolated molecules, Å, at the energy minimum):

47
C13H25N3O5S
C 0.847 -2.142 -3.229
H -1.285 4.255 -1.686
H 1.747 -0.516 1.386
H 0.405 -2.660 -5.314
H 0.609 -2.410 -2.209
H -0.997 3.057 0.099
H 1.657 1.587 -0.093
H -1.041 0.664 0.988
C 0.568 -3.061 -4.321
H 0.108 4.938 -2.563
H -1.720 1.940 -1.842
H 0.251 -2.460 4.853
H -1.489 -3.340 3.147
H 0.474 3.356 1.019
N -0.294 2.960 -2.937
H 0.536 -1.210 0.344
H -0.440 -0.008 -1.210
H -2.973 -2.404 2.889
S 1.524 0.266 -2.343
O -1.305 -1.543 2.154
C 0.565 1.571 -0.126
H -2.253 -0.750 4.567
H -1.088 1.063 -3.215
H -0.082 -0.942 5.702
O 2.292 -0.526 -1.437
N 0.270 -0.692 3.661
C 0.075 -1.383 2.398
C 0.668 -0.605 1.242
H -2.153 -2.361 5.297
H 1.071 -0.454 -4.392
N 0.814 -0.737 -3.455
C -0.250 -1.483 4.773
C 0.099 3.015 0.055
C 0.110 0.907 -1.453
H 0.119 -4.024 -4.120
H 0.524 -2.394 2.432
C -1.922 -2.331 3.160
O 1.903 -2.886 -3.811
H 0.616 2.818 -3.352
C -1.734 -1.707 4.531
O 0.584 3.926 -0.905
H 1.258 -0.509 3.788
C 0.044 0.773 1.075
C -0.264 4.065 -2.034
O 2.135 1.313 -3.105
H 0.220 1.347 1.986
C -0.803 1.719 -2.392
SMILES: O=S(=O)(N[C@H]1CO1)[C@@H]1CNCOC[C@H]1CC[C@H]1NCCCO1

35
C10H18N2O3S2
O 1.103 2.054 -0.811
H -1.792 -1.743 2.105
H -3.382 -0.752 0.514
C 2.592 -1.333 -1.349
H -1.821 0.110 -1.059
S 0.877 0.654 -0.998
N 2.310 -0.088 -0.665
C -2.048 1.979 -0.025
H 3.052 0.599 -0.705
H -2.252 1.057 2.697
H -3.623 -0.033 2.798
H -1.918 2.550 -0.939
C -3.469 1.495 0.345
O 0.366 0.151 -2.237
C -0.198 0.063 0.309
H -0.118 -1.027 0.246
H 3.293 -0.350 -3.194
H -4.016 2.067 1.093
C 2.999 -1.336 -2.828
H 1.413 0.546 1.666
C -1.618 0.496 -0.060
H 2.325 -1.812 -3.535
H -0.006 1.571 1.834
H 1.793 -2.040 -1.139
C 3.984 -1.924 -1.111
C -2.650 0.113 2.323
H 4.702 -1.187 -0.739
H 4.054 -2.838 -0.525
C -2.855 0.155 0.818
N -1.743 -0.956 2.738
C 0.322 0.550 1.651
H -1.586 2.526 0.795
S -0.141 -0.524 3.042
O 4.148 -2.160 -2.521
H -4.094 1.367 -0.536
SMILES: O=S(=O)(NC1COC1)[C@H]1CSNC[C@H]2CC[C@H]21

35
C10H18N2O3S2
H -0.269 1.665 1.676
C -3.217 -1.672 0.921
H 1.494 1.640 1.614
H 1.634 2.857 -2.941
H -1.649 -0.179 1.284
C 1.530 -1.192 -1.535
O -3.578 -1.816 2.306
S 0.826 -1.609 1.044
H 2.455 -0.258 0.176
C -2.190 -1.752 2.708
H -0.073 2.601 -2.555
H 2.184 -2.060 -1.452
O 0.802 -0.928 2.302
H 2.360 1.963 -0.869
N -0.728 -1.896 0.572
H -2.032 -1.077 3.545
H -1.788 -2.741 2.939
O 1.524 -2.848 0.890
H 1.268 3.811 0.374
H -0.357 0.629 -0.615
C -1.797 -1.254 1.310
H 0.543 -1.524 -1.854
H -0.849 -2.893 0.440
H -0.316 3.294 -0.239
H -3.250 -2.631 0.394
S 2.213 -0.171 -2.854
C 0.645 0.822 -0.225
C 0.676 2.955 0.062
C 1.277 2.008 -0.997
H 0.656 0.901 -4.085
C 0.927 2.172 -2.461
H -3.837 -0.945 0.401
C 0.591 1.745 1.016
C 1.446 -0.471 -0.191
N 0.879 0.856 -3.102
SMILES: O=S(=O)(NC1COC1)[C@H]1CSNC[C@H]2CC[C@@H]21

35
C10H18N2O3S2
H 1.703 0.621 -2.080
O 2.380 -0.395 -4.518
H -1.189 1.496 3.725
O -0.557 -2.566 -0.626
H -3.885 0.531 1.513
H 0.089 3.255 1.768
S 1.419 1.531 2.362
H -1.687 1.365 0.712
O -0.817 -0.212 -1.411
H 0.440 0.371 -4.176
H 3.882 0.018 -3.095
H -2.511 -2.044 1.939
C -1.669 0.946 1.721
C 0.323 -0.634 0.902
N 0.097 2.558 2.500
C -0.948 -0.422 1.730
H 0.583 -1.408 -4.068
C 1.083 -0.454 -3.882
C -2.981 0.180 2.004
H 3.373 -1.690 -3.191
S -0.063 -1.229 -0.737
H -0.675 -0.633 2.767
H 2.171 0.391 0.437
N 1.412 -1.343 -1.469
C -1.217 1.970 2.741
H 0.720 1.338 0.099
C -2.313 -1.096 1.447
H -2.510 -1.198 0.384
H -1.932 2.794 2.796
C 1.172 0.634 0.799
C 3.042 -0.650 -3.266
H 1.565 -2.308 -1.735
H 0.915 -1.444 1.331
C 1.745 -0.379 -2.500
H -3.159 0.107 3.077
SMILES: O=S(=O)(NC1COC1)[C@H]1CSNC[C@@H]2CC[C@H]21